# Geometry (calculated, isolated molecules, Å, at the energy minimum)

17
C7H7NO2
C -0.187 -1.037 -0.064
C -0.188 0.045 0.722
C -0.311 -3.490 -1.437
H -0.483 0.047 1.761
H 0.235 -3.798 -3.619
H 1.624 3.407 -0.017
H -0.037 3.755 -0.473
C 0.620 3.560 0.373
H 0.605 4.395 1.062
C -0.020 -3.650 -2.600
C 0.167 2.325 1.080
N -0.661 -3.434 -0.142
H 0.118 -0.978 -1.099
O -0.182 2.236 2.221
H -0.899 -2.330 1.528
C -0.602 -2.308 0.484
O 0.201 1.253 0.219

Structure: C#C/N=C\C=C\OC(C)=O